# Enthalpies of homolysis (computed, isolated molecules, 298.15 K, ±0.02 eV)

## O=C(O)c1cccc(C(=O)CC(F)(F)F)c1

{"bond": "C-F", "radicals_formed": "O=C(O)c1cccc(C(=O)C[C](F)F)c1 + fluorine atom, [F]", "enthalpy_of_homolysis_ev": 5.480}
{"bond": "C-H", "radicals_formed": "O=C(O)c1[c]ccc(C(=O)CC(F)(F)F)c1 + hydrogen atom, [H]", "enthalpy_of_homolysis_ev": 4.954}
{"bond": "C-H", "radicals_formed": "O=C(O)c1c[c]cc(C(=O)CC(F)(F)F)c1 + hydrogen atom, [H]", "enthalpy_of_homolysis_ev": 4.917}
{"bond": "C-H", "radicals_formed": "O=C(O)c1[c]c(C(=O)CC(F)(F)F)ccc1 + hydrogen atom, [H]", "enthalpy_of_homolysis_ev": 4.899}
{"bond": "C-H", "radicals_formed": "O=C(CC(F)(F)F)c1[c]ccc(C(=O)O)c1 + hydrogen atom, [H]", "enthalpy_of_homolysis_ev": 4.879}
{"bond": "O-H", "radicals_formed": "[O]C(=O)c1cccc(C(=O)CC(F)(F)F)c1 + hydrogen atom, [H]", "enthalpy_of_homolysis_ev": 4.792}
{"bond": "C-O", "radicals_formed": "O=[C]c1cccc(C(=O)CC(F)(F)F)c1 + hydroxyl radical, [OH]", "enthalpy_of_homolysis_ev": 4.782}
{"bond": "C-C", "radicals_formed": "O=[C]O + O=C(CC(F)(F)F)c1c[c]ccc1", "enthalpy_of_homolysis_ev": 4.633}
{"bond": "C-H", "radicals_formed": "O=C(O)c1cccc(C(=O)[CH]C(F)(F)F)c1 + hydrogen atom, [H]", "enthalpy_of_homolysis_ev": 4.279}
{"bond": "C-C", "radicals_formed": "O=C(O)c1c[c]ccc1 + O=[C]CC(F)(F)F", "enthalpy_of_homolysis_ev": 4.260}
{"bond": "C-C", "radicals_formed": "[CH2]C(=O)c1cccc(C(=O)O)c1 + F[C](F)F", "enthalpy_of_homolysis_ev": 3.971}
{"bond": "C-C", "radicals_formed": "O=[C]c1cccc(C(=O)O)c1 + [CH2]C(F)(F)F", "enthalpy_of_homolysis_ev": 3.633}

## O=C(O)c1cccc(C(=O)CCl)c1

{"bond": "C-H", "radicals_formed": "O=C(O)c1[c]ccc(C(=O)CCl)c1 + hydrogen atom, [H]", "enthalpy_of_homolysis_ev": 4.980}
{"bond": "C-H", "radicals_formed": "O=C(O)c1c[c]cc(C(=O)CCl)c1 + hydrogen atom, [H]", "enthalpy_of_homolysis_ev": 4.913}
{"bond": "C-H", "radicals_formed": "O=C(O)c1[c]c(C(=O)CCl)ccc1 + hydrogen atom, [H]", "enthalpy_of_homolysis_ev": 4.910}
{"bond": "C-H", "radicals_formed": "O=C(CCl)c1[c]ccc(C(=O)O)c1 + hydrogen atom, [H]", "enthalpy_of_homolysis_ev": 4.884}
{"bond": "O-H", "radicals_formed": "[O]C(=O)c1cccc(C(=O)CCl)c1 + hydrogen atom, [H]", "enthalpy_of_homolysis_ev": 4.775}
{"bond": "C-O", "radicals_formed": "O=[C]c1cccc(C(=O)CCl)c1 + hydroxyl radical, [OH]", "enthalpy_of_homolysis_ev": 4.771}
{"bond": "C-C", "radicals_formed": "O=[C]O + O=C(CCl)c1c[c]ccc1", "enthalpy_of_homolysis_ev": 4.625}
{"bond": "C-C", "radicals_formed": "O=C(O)c1c[c]ccc1 + O=[C]CCl", "enthalpy_of_homolysis_ev": 4.221}
{"bond": "C-H", "radicals_formed": "O=C(O)c1cccc(C(=O)[CH]Cl)c1 + hydrogen atom, [H]", "enthalpy_of_homolysis_ev": 3.905}
{"bond": "C-C", "radicals_formed": "O=[C]c1cccc(C(=O)O)c1 + [CH2]Cl", "enthalpy_of_homolysis_ev": 3.461}
{"bond": "C-Cl", "radicals_formed": "[CH2]C(=O)c1cccc(C(=O)O)c1 + chlorine atom, [Cl]", "enthalpy_of_homolysis_ev": 3.266}

## O=C(O)c1cccc(C(=O)CS)c1

{"bond": "C-H", "radicals_formed": "O=C(O)c1[c]ccc(C(=O)CS)c1 + hydrogen atom, [H]", "enthalpy_of_homolysis_ev": 4.947}
{"bond": "C-H", "radicals_formed": "O=C(O)c1c[c]cc(C(=O)CS)c1 + hydrogen atom, [H]", "enthalpy_of_homolysis_ev": 4.909}
{"bond": "C-H", "radicals_formed": "O=C(O)c1[c]c(C(=O)CS)ccc1 + hydrogen atom, [H]", "enthalpy_of_homolysis_ev": 4.884}
{"bond": "C-H", "radicals_formed": "O=C(CS)c1[c]ccc(C(=O)O)c1 + hydrogen atom, [H]", "enthalpy_of_homolysis_ev": 4.863}
{"bond": "O-H", "radicals_formed": "[O]C(=O)c1cccc(C(=O)CS)c1 + hydrogen atom, [H]", "enthalpy_of_homolysis_ev": 4.772}
{"bond": "C-O", "radicals_formed": "O=[C]c1cccc(C(=O)CS)c1 + hydroxyl radical, [OH]", "enthalpy_of_homolysis_ev": 4.769}
{"bond": "C-C", "radicals_formed": "O=[C]O + O=C(CS)c1c[c]ccc1", "enthalpy_of_homolysis_ev": 4.630}
{"bond": "C-C", "radicals_formed": "O=C(O)c1c[c]ccc1 + O=[C]CS", "enthalpy_of_homolysis_ev": 4.249}
{"bond": "S-H", "radicals_formed": "O=C(O)c1cccc(C(=O)C[S])c1 + hydrogen atom, [H]", "enthalpy_of_homolysis_ev": 3.796}
{"bond": "C-H", "radicals_formed": "O=C(O)c1cccc(C(=O)[CH]S)c1 + hydrogen atom, [H]", "enthalpy_of_homolysis_ev": 3.502}
{"bond": "C-C", "radicals_formed": "O=[C]c1cccc(C(=O)O)c1 + [CH2]S", "enthalpy_of_homolysis_ev": 3.358}
{"bond": "C-S", "radicals_formed": "[CH2]C(=O)c1cccc(C(=O)O)c1 + sulfanyl radical, [SH]", "enthalpy_of_homolysis_ev": 2.951}